## Calculated enthalpies of isomers (isolated molecules, 298.15 K)

### C9H12N6O2 (±3 kJ/mol)

isomer,enthalpy above the lowest of these (kJ/mol)
C=Cn1ncnc1[C@@H](Oc1ncno1)N(C)C,0.0
COC[C@@H](c1ccnnc1)c1onnc1NN,181.3

### C7H12ClF2N3O (±1 kJ/mol)

isomer,enthalpy above the lowest of these (kJ/mol)
NC[C@@]1(Cl)C[C@H](C(N)=O)[C@@H](C(F)F)N1,0.0
NC[C@@]1(Cl)C[C@@H](C(N)=O)[C@H](C(F)F)N1,0.3
NC[C@@]1(Cl)C[C@@H](C(N)=O)[C@@H](C(F)F)N1,5.8
NC[C@@]1(Cl)C[C@H](C(N)=O)[C@H](C(F)F)N1,17.9

### C10H20S (±2 kJ/mol)

isomer,enthalpy above the lowest of these (kJ/mol)
CC[C@@H]1CCCCC[C@H]1SC,0.0
CC(C)[C@@]1(C)CCCSCC1,2.2

### C8H12O3S (±2 kJ/mol)

isomer,enthalpy above the lowest of these (kJ/mol)
C=CC[C@@H]1COC(=O)[C@H]1[S@@](C)=O,0.0
C[S@@](=O)[C@H]1C(=O)OC[C@@H]1C1CC1,25.2
CC(=O)/C=C/[C@@H]1C[C@H]1S(C)(=O)=O,44.3
CC(=O)[C@@H]1C[C@H]1/C=C/S(C)(=O)=O,47.1
CC(=O)/C=C(\C1CC1)S(C)(=O)=O,70.7

### C8H11NO3 (±2 kJ/mol)

isomer,enthalpy above the lowest of these (kJ/mol)
CC(=O)NC(=O)CC(=O)C1CC1,0.0
CC(=O)Oc1ccc(CCO)[nH]1,10.8
CC(=O)N/C=C\[C@@H](C=O)C(C)=O,29.2
C=C(C)CC(=O)/N=C\C(=O)OC,91.5
C#CCC(=O)N(C)COC(C)=O,128.1
C=C[C@@H]1CCC(=O)[C@@H]([N+](=O)[O-])C1,303.3

### C6H15NS (±1.5 kJ/mol)

isomer,enthalpy above the lowest of these (kJ/mol)
CC(C)(C)[C@@H](N)CS,0.0
CC(C)(C)C[C@@H](N)S,0.2
CSCC(C)(C)CN,14.5
CSC(C)(C)CCN,19.0
CS[C@@H](C)CCCN,27.0
CSCC[C@@H](C)CN,28.7
CN(C)CC(C)(C)S,52.1
C[C@@H](S)CCN(C)C,58.4
CN(C)C(C)(C)CS,59.2
C[C@@H](CCS)N(C)C,61.4
CS[C@@H](C)CN(C)C,71.2
CSC[C@@H](C)N(C)C,74.7

### C16H23N3O2 (±4 kJ/mol)

isomer,enthalpy above the lowest of these (kJ/mol)
CC(=O)N[C@@H]1CCC[C@H](/C=N\c2cccc(CCO)n2)C1,0.0
C=C(c1cncnc1)[C@@H](O)[C@@H]1CC[C@H]([C@@H](C)CC(N)=O)C1,49.8
C[C@@H]1C[C@H](NC(=O)c2cccnc2)[C@@H]2CNCCC[C@@H]2O1,50.5
NCc1ccc(C(=O)N2COC[C@@H]3CCCCC[C@H]32)cn1,75.8
N#C[C@@H]1C[C@@H]2[C@H](CC[C@H]2C(=O)N[C@@H]2CCNCO2)[C@@H]2C[C@@H]21,127.2
O=C(C1CCC1)[C@@H]1CCNCCC[C@H]1Oc1ccncn1,182.1
c1ncc2c(n1)C[C@@H]1CCNCC[C@@]1(COC1CCC1)O2,205.1
O=C(c1nnon1)[C@@H]1CC[C@@H]2CCC[C@@H]3CCCC[C@]32C1,242.8
C[C@@H]1CNC[C@H](/C=C/c2nc(NO)cc3c2OCCC3)C1,245.2
CCOC[C@@](C)(CCNc1ccnnc1)Cc1ccoc1,268.4
C#CN(C)[C@@H]1CCCCC[C@H]1Oc1ccnnc1CCO,400.2
CC(C)(C)[C@@H]1CCC[C@H](C#Cc2ccnnc2CO)ON1,471.1

### C8H15NO2Si (±0.9 kJ/mol)

isomer,enthalpy above the lowest of these (kJ/mol)
C=C/C=N/OC(=O)C[Si](C)(C)C,0.0
C=C/C=N\OC(=O)C[Si](C)(C)C,3.5